# Computed conformers (gas phase, atoms numbered as in the SMILES, hydrogens last, ±0.1 kcal/mol)

## FC(F)(F)Oc1nnncc1NO/C=N/[C@]12CCNC[C@H]1OCS2

conformer: shape, relative energy (kcal/mol)
- 1: F1-C2-O5-C6 -178°; C2-O5-C6-N7 -5°; C10-C11-N12-O13 28°; C11-N12-O13-C14 80°; N12-O13-C14-N15 4°; N15 on C16 equatorial; S24 on C16 axial; O22 on C21 equatorial, 0.00
- 2: F1-C2-O5-C6 -58°; C2-O5-C6-N7 -8°; C10-C11-N12-O13 33°; C11-N12-O13-C14 75°; N12-O13-C14-N15 1°; N15 on C16 axial; S24 on C16 equatorial; O22 on C21 axial, 0.07
- 3: F1-C2-O5-C6 -64°; C2-O5-C6-N7 4°; C10-C11-N12-O13 -24°; C11-N12-O13-C14 -113°; N12-O13-C14-N15 -1°; N15 on C16 equatorial; S24 on C16 axial; O22 on C21 equatorial; hydrogen bond N12-H···N15 2.01 Å, 0.46
- 4: F1-C2-O5-C6 -60°; C2-O5-C6-N7 -2°; C10-C11-N12-O13 26°; C11-N12-O13-C14 -106°; N12-O13-C14-N15 174°; N15 on C16 equatorial; S24 on C16 axial; O22 on C21 equatorial, 3.77
- 5: F1-C2-O5-C6 -60°; C2-O5-C6-N7 -2°; C10-C11-N12-O13 24°; C11-N12-O13-C14 -114°; N12-O13-C14-N15 175°; N15 on C16 axial; S24 on C16 equatorial; O22 on C21 axial, 5.47

## FC(F)(F)Oc1nnncc1NO/C=N\[C@]12CCNC[C@H]1OCS2

- 1: F1-C2-O5-C6 -61°; C2-O5-C6-N7 -2°; C10-C11-N12-O13 24°; C11-N12-O13-C14 -121°; N12-O13-C14-N15 173°, 0.00
- 2: F1-C2-O5-C6 62°; C2-O5-C6-N7 0°; C10-C11-N12-O13 27°; C11-N12-O13-C14 -115°; N12-O13-C14-N15 178°; N15 on C16 equatorial; S24 on C16 axial; O22 on C21 equatorial, 0.81
- 3: F1-C2-O5-C6 180°; C2-O5-C6-N7 0°; C10-C11-N12-O13 -21°; C11-N12-O13-C14 -74°; N12-O13-C14-N15 -172°; N15 on C16 axial; S24 on C16 equatorial; O22 on C21 axial, 0.84
- 4: F1-C2-O5-C6 -61°; C2-O5-C6-N7 -2°; C10-C11-N12-O13 -22°; C11-N12-O13-C14 130°; N12-O13-C14-N15 16°; N15 on C16 equatorial; S24 on C16 axial; O22 on C21 equatorial, 1.04
- 5: F1-C2-O5-C6 -61°; C2-O5-C6-N7 -2°; C10-C11-N12-O13 25°; C11-N12-O13-C14 -122°; N12-O13-C14-N15 173°, 2.31

## FC(F)(F)Oc1nnncc1NO/C=N\[C@]12CCNC[C@@H]1OCS2

- 1: F1-C2-O5-C6 -62°; C2-O5-C6-N7 1°; C10-C11-N12-O13 -24°; C11-N12-O13-C14 114°; N12-O13-C14-N15 -173°; N15 on C16 axial; S24 on C16 equatorial; O22 on C21 equatorial, 0.00
- 2: F1-C2-O5-C6 -178°; C2-O5-C6-N7 -1°; C10-C11-N12-O13 -125°; C11-N12-O13-C14 -126°; N12-O13-C14-N15 -175°; N15 on C16 axial; S24 on C16 equatorial; O22 on C21 equatorial, 3.06

## FC(F)(F)Oc1nnncc1OC[C@H]1CCOCN1

- 1: F1-C2-O5-C6 61°; C2-O5-C6-N7 1°; C10-C11-O12-C13 2°; C11-O12-C13-C14 176°; O12-C13-C14-C15 179°; C13 on C14 equatorial, 0.00
- 2: F1-C2-O5-C6 -61°; C2-O5-C6-N7 -2°; C10-C11-O12-C13 -2°; C11-O12-C13-C14 -81°; O12-C13-C14-C15 179°; C13 on C14 equatorial, 1.42
- 3: F1-C2-O5-C6 -64°; C2-O5-C6-N7 4°; C10-C11-O12-C13 -169°; C11-O12-C13-C14 170°; O12-C13-C14-C15 177°; C13 on C14 equatorial, 2.82

## FC(F)(F)Oc1nnno1

- 1: F1-C2-O5-C6 61°; C2-O5-C6-N7 0°, 0.00
- 2: F1-C2-O5-C6 -61°; C2-O5-C6-N7 179°, 1.41

10
FC(F)(F)Oc1nnno1 conformer 1, 0.00 kcal/mol
F -1.671 -0.154 -1.329
C -1.289 -0.993 -0.390
F -1.606 -2.217 -0.739
F -1.887 -0.687 0.741
O 0.091 -0.992 -0.246
C 0.675 0.147 0.108
N 0.149 1.306 0.342
N 1.246 2.072 0.658
N 2.314 1.434 0.617
O 1.979 0.083 0.238

10
FC(F)(F)Oc1nnno1 conformer 2, 1.41 kcal/mol
F 1.866 -0.505 -0.844
C 1.624 0.282 0.186
F 1.456 1.516 -0.248
F 2.635 0.241 1.018
O 0.525 -0.152 0.903
C -0.657 -0.220 0.296
N -1.728 -0.628 0.900
N -2.677 -0.537 -0.084
N -2.235 -0.120 -1.167
O -0.808 0.122 -0.960

## FC(F)(F)Oc1nsnc1CNc1nnn[nH]1

- 1: F1-C2-O5-C6 -60°; C2-O5-C6-N7 -2°; N9-C10-C11-N12 85°; C10-C11-N12-C13 -85°; C11-N12-C13-N14 -151°; hydrogen bond N17-H···N9 2.15 Å, 0.00
- 2: F1-C2-O5-C6 -61°; C2-O5-C6-N7 0°; N9-C10-C11-N12 90°; C10-C11-N12-C13 -83°; C11-N12-C13-N14 -154°; hydrogen bond N17-H···N9 2.16 Å, 0.01
- 3: F1-C2-O5-C6 -64°; C2-O5-C6-N7 5°; N9-C10-C11-N12 -42°; C10-C11-N12-C13 -64°; C11-N12-C13-N14 -11°, 0.26
- 4: F1-C2-O5-C6 179°; C2-O5-C6-N7 3°; N9-C10-C11-N12 -18°; C10-C11-N12-C13 170°; C11-N12-C13-N14 10°, 0.71